Conformers of CS(=O)(=O)c1cnc(CO)nc1, calculated (gas phase, atoms numbered as in the SMILES, hydrogens last, ±0.004 eV)

conformer: shape | energy above the lowest (eV)
1: C1-S2-C5-C6 91°; N7-C8-C9-O10 -179°; C8-C9-O10-H19 -3°; hydrogen bond O10-H···N11 2.04 Å | 0.000
2: C1-S2-C5-C6 -91°; N7-C8-C9-O10 89°; C8-C9-O10-H19 179° | 0.200
3: C1-S2-C5-C6 90°; N7-C8-C9-O10 89°; C8-C9-O10-H19 180° | 0.218